## Proton affinities of O=C(O)CC(CF)=NO, computed (gas phase, 298.15 K, ±2 kJ/mol)

ion formed,atom,proton affinity (kJ/mol)
O=C(O)CC(CF)=[NH+]O,N,857